Enthalpies of homolysis of COC1CCCSCC1, calculated (isolated molecules, 298.15 K, machine-learned potential, ±0.02 eV)

| bond | radicals formed | enthalpy of homolysis (eV) |
| --- | --- | --- |
| C-H | COC1[CH]CSCCC1 + [H] (hydrogen atom) | 4.188 |
| C-H | COC1[CH]CCSCC1 + [H] (hydrogen atom) | 4.152 |
| C-H | COC1C[CH]CSCC1 + [H] (hydrogen atom) | 4.143 |
| C-H | [CH2]OC1CCCSCC1 + [H] (hydrogen atom) | 4.123 |
| C-H | CO[C]1CCCSCC1 + [H] (hydrogen atom) | 4.065 |
| C-H | COC1C[CH]SCCC1 + [H] (hydrogen atom) | 3.934 |
| C-H | COC1CC[CH]SCC1 + [H] (hydrogen atom) | 3.926 |
| C-O | C[O] (methoxy radical) + [CH]1CCCSCC1 | 3.608 |
| C-O | [CH3] (methyl radical) + [O]C1CCCSCC1 | 3.554 |